Computed positions (Å) and forces (eV/Å, ±0.009), one bond to hydrogen stretched or pressed. Atoms in the order of the SMILES, hydrogens last

molecule,bond,relaxed length (Å),length (Å),"force on H, away from its neighbour (eV/Å)",energy above the relaxed shape (eV)
O=C[C@@H](/C=C/c1ccncc1)CC(=O)O,C11–H23,1.081,0.952,6.661,0.379
FC(F)CC[C@@H](Br)[C@H]1CO1,C4–H12,1.093,1.419,-4.440,0.983
COCCC(=O)O/N=C\c1ccc(C)cc1,C4–H23,1.088,1.001,3.768,0.152

O=C[C@@H](/C=C/c1ccncc1)CC(=O)O

atom x y z Fx Fy Fz
O1 -1.894 1.803 -2.591 -0.005 0.003 -0.001
C2 -0.819 1.355 -2.281 -0.017 -0.008 -0.001
C3 -0.627 -0.007 -1.635 -0.011 0.015 -0.013
C4 -0.245 0.222 -0.202 0.031 -0.002 0.042
C5 0.973 -0.032 0.290 -0.030 0.018 0.002
C6 1.400 0.189 1.676 0.113 -0.055 0.052
C7 2.579 -0.394 2.135 -0.028 0.006 -0.036
C8 2.973 -0.195 3.452 0.002 0.004 0.041
N9 2.287 0.539 4.330 -0.004 0.007 0.013
C10 1.161 1.105 3.882 0.126 -0.069 -0.006
C11 0.684 0.968 2.588 5.388 -3.022 1.714
C12 -1.888 -0.844 -1.767 -0.004 -0.019 -0.011
C13 -2.178 -1.171 -3.207 -0.017 -0.006 0.002
O14 -1.403 -1.044 -4.118 -0.004 0.001 -0.001
O15 -3.419 -1.666 -3.365 0.017 0.002 0.006
H16 0.104 1.942 -2.417 0.023 0.008 0.003
H17 0.203 -0.490 -2.154 0.004 -0.008 -0.001
H18 -1.020 0.630 0.439 -0.001 0.004 0.001
H19 1.718 -0.465 -0.368 0.013 -0.009 -0.007
H20 3.183 -1.002 1.476 0.018 -0.012 -0.009
H21 3.885 -0.647 3.821 -0.005 0.005 -0.002
H22 0.617 1.707 4.598 -0.006 0.000 0.000
H23 -0.117 1.415 2.333 -5.607 3.120 -1.788
H24 -1.779 -1.787 -1.230 0.003 0.007 0.003
H25 -2.750 -0.329 -1.348 0.000 0.006 -0.001
H26 -3.517 -1.864 -4.304 0.004 0.004 0.001

FC(F)CC[C@@H](Br)[C@H]1CO1

atom x y z Fx Fy Fz
F1 -2.426 -0.630 -1.930 0.036 -0.031 -0.044
C2 -2.053 -1.605 -1.057 -0.419 0.217 0.092
F3 -1.150 -2.389 -1.707 0.076 0.026 0.062
C4 -1.436 -1.003 0.175 -2.334 2.078 1.503
C5 -0.195 -0.183 -0.143 -0.266 0.242 0.181
C6 0.385 0.488 1.084 0.017 -0.002 0.004
Br7 1.130 -0.844 2.316 -0.001 0.000 -0.003
C8 1.483 1.481 0.816 -0.020 -0.016 0.000
C9 2.303 1.448 -0.389 0.037 0.027 -0.003
O10 1.238 2.398 -0.249 -0.004 -0.011 0.002
H11 -2.931 -2.216 -0.849 0.030 0.003 0.004
H12 -2.426 -0.195 0.793 3.065 -2.564 -1.935
H13 -1.197 -1.815 0.861 -0.186 0.146 0.169
H14 0.557 -0.822 -0.604 -0.029 -0.081 0.006
H15 -0.446 0.608 -0.852 0.008 -0.009 -0.008
H16 -0.399 0.972 1.665 -0.007 -0.016 -0.023
H17 1.901 1.935 1.707 0.007 0.004 0.005
H18 2.135 0.685 -1.136 -0.002 -0.003 -0.007
H19 3.297 1.874 -0.357 -0.010 -0.007 -0.006

COCCC(=O)O/N=C\c1ccc(C)cc1

atom x y z Fx Fy Fz
C1 -2.474 5.736 2.186 0.036 -0.005 -0.007
O2 -2.495 4.402 1.737 -0.012 -0.009 0.005
C3 -1.205 3.961 1.377 0.037 -0.004 0.054
C4 -1.336 2.522 0.930 2.248 0.236 2.758
C5 0.003 1.966 0.541 0.064 0.064 0.072
O6 1.036 2.573 0.570 -0.030 -0.045 -0.009
O7 0.064 0.663 0.120 0.013 -0.002 -0.006
N8 -1.189 0.020 0.094 -0.007 0.039 0.001
C9 -1.090 -1.201 -0.282 -0.030 -0.015 -0.002
C10 0.032 -2.053 -0.676 0.025 -0.024 -0.011
C11 1.379 -1.672 -0.747 -0.013 -0.019 0.006
C12 2.342 -2.597 -1.131 -0.009 0.009 0.004
C13 2.011 -3.912 -1.454 0.008 0.000 -0.003
C14 3.062 -4.896 -1.878 -0.013 0.001 0.004
C15 0.669 -4.288 -1.383 -0.005 0.019 0.003
C16 -0.301 -3.376 -1.003 0.016 0.017 0.009
H17 -2.113 6.410 1.403 -0.004 -0.001 0.002
H18 -1.830 5.847 3.064 -0.013 -0.002 -0.010
H19 -3.491 6.006 2.451 -0.016 0.006 0.005
H20 -0.520 4.040 2.227 0.003 0.015 -0.002
H21 -0.798 4.580 0.571 0.006 0.004 -0.006
H22 -1.764 1.910 1.723 0.056 0.008 0.054
H23 -1.967 2.445 0.157 -2.379 -0.279 -2.909
H24 -2.065 -1.677 -0.298 0.013 -0.003 0.001
H25 1.674 -0.668 -0.501 0.001 0.006 -0.006
H26 3.377 -2.286 -1.177 0.008 0.000 0.001
H27 2.980 -5.114 -2.943 0.003 0.005 0.001
H28 2.953 -5.838 -1.341 -0.001 -0.004 0.000
H29 4.061 -4.509 -1.688 0.000 0.000 -0.007
H30 0.384 -5.304 -1.626 -0.003 -0.013 0.000
H31 -1.336 -3.688 -0.952 -0.002 -0.001 -0.003